**Isomers (calculated, gas phase, 298.15 K, machine-learned potential, ±1.1 kJ/mol)**

C9H13ClS

isomer                     relative enthalpy (kJ/mol)
C=C[C@@H](S/C=C\Cl)C1CCC1  0.0
C=C[C@@H](S/C=C/Cl)C1CCC1  4.6

C15H18NOP

isomer                                relative enthalpy (kJ/mol)
C=C[C@@H](OC/C=C/c1ccc(C#N)cc1)P(C)C  0.0
C=C[C@@H](OC/C=C\c1ccc(C#N)cc1)P(C)C  5.4

C13H26ClN3O3

isomer                                                 relative enthalpy (kJ/mol)
CCO[C@@]1(N(C)C)CCC[C@@H](N[C@H](Cl)CN)[C@@H]1C(=O)O   0.0
CCO[C@@]1(N(C)C)CCC[C@@H](N[C@@H](Cl)CN)[C@@H]1C(=O)O  14.6
CCO[C@@]1(N(C)C)CCC[C@@H](N[C@H](Cl)CN)[C@H]1C(=O)O    18.2
CCO[C@@]1(N(C)C)CCC[C@@H](N[C@@H](Cl)CN)[C@H]1C(=O)O   28.0

C6H10O5

isomer                         relative enthalpy (kJ/mol)
O=CC[C@@H](O)[C@@H](O)CC(=O)O  0.0
O=CC[C@@H](O)[C@H](O)CC(=O)O   3.6

C15H22N2O3S2

isomer                                            relative enthalpy (kJ/mol)
C[C@@]1(/C(=C/c2ccccc2)OCS(N)(=O)=O)CCSC[C@@H]1N  0.0
C[C@@]1(/C(=C/c2ccccc2)OCS(N)(=O)=O)CCSC[C@H]1N   0.9
C[C@@]1(/C(=C\c2ccccc2)OCS(N)(=O)=O)CCSC[C@@H]1N  25.0
C[C@@]1(/C(=C\c2ccccc2)OCS(N)(=O)=O)CCSC[C@H]1N   25.2

C9H19NO2Si

isomer                        relative enthalpy (kJ/mol)
CC(C)CC(=O)O/N=C/[Si](C)(C)C  0.0
CC(C)CC(=O)O/N=C\[Si](C)(C)C  0.1

C10H9NO

isomer                  relative enthalpy (kJ/mol)
C/C(O)=C/c1ccc(C#N)cc1  0.0
C/C(O)=C\c1ccc(C#N)cc1  6.6

C18H29N3O2

isomer                                               relative enthalpy (kJ/mol)
CN(C)[C@@H]1CCC[C@H]([C@@H](CO)NC(=O)Nc2ccccc2)CC1   0.0
CN(C)[C@@H]1CCC[C@H]([C@H](CO)NC(=O)Nc2ccccc2)CC1    4.0
CN(C)[C@@H]1CCC[C@@H]([C@H](CO)NC(=O)Nc2ccccc2)CC1   6.8
CN(C)[C@@H]1CCC[C@@H]([C@@H](CO)NC(=O)Nc2ccccc2)CC1  9.5